Calculated positions (Å), a relaxed molecule. Atoms in no particular order

atom x y z
H1 1.53 0.97 0.48
C2 -0.93 -0.91 1.75
H3 -0.40 -1.85 1.81
H4 -2.62 -1.61 2.87
H5 -2.83 2.45 1.51
H6 -0.61 2.20 0.46
C7 1.84 -1.61 -0.59
H8 2.58 0.77 -1.88
H9 0.39 -0.30 -3.82
N10 1.77 -1.14 0.69
C11 0.97 0.04 0.38
H12 2.26 -1.42 1.53
H13 -3.84 0.54 2.72
C14 -2.19 -0.77 2.34
C15 -1.05 1.37 0.99
O16 0.72 1.45 -2.64
H17 1.87 0.70 -4.28
C18 0.94 -0.47 -1.10
C19 1.17 0.40 -3.51
O20 2.42 -2.54 -1.09
C21 -2.30 1.51 1.58
H22 -0.04 -0.80 -1.42
C23 1.57 0.43 -2.11
C24 -2.87 0.43 2.26
C25 -0.36 0.16 1.07

Bonds of each atom but hydrogen, with their lengths:
C2: H3 1.08, C14 1.40, C25 1.39
C7: N10 1.37, C18 1.54, O20 1.20
N10: C7 1.37, C11 1.46, H12 1.01
C11: H1 1.09, N10 1.46, C18 1.57, C25 1.50
C14: C2 1.40, H4 1.08, C24 1.38
C15: H6 1.08, C21 1.39, C25 1.40
O16: C19 1.44, C23 1.43
C18: C7 1.54, C11 1.57, H22 1.08, C23 1.49
C19: H9 1.09, O16 1.44, H17 1.08, C23 1.46
O20: C7 1.20
C21: H5 1.08, C15 1.39, C24 1.40
C23: H8 1.09, O16 1.43, C18 1.49, C19 1.46
C24: H13 1.08, C14 1.38, C21 1.40
C25: C2 1.39, C11 1.50, C15 1.40

Double bond: C7=O20
Aromatic bonds: C2:C14, C2:C25, C14:C24, C15:C21, C15:C25, C21:C24

SMILES: O=C1N[C@H](c2ccccc2)[C@H]1[C@H]1CO1

Atoms in the order of the SMILES: O20, C7, N10, C11, C25, C2, C14, C24, C21, C15, C18, C23, C19, O16